# Isomers (calculated, gas phase, 298.15 K)

## C9H10ClN (±0.9 kJ/mol)

isomer: enthalpy above the lowest of these (kJ/mol)
NC/C=C/c1ccc(Cl)cc1: 0.0
NC/C=C\c1ccc(Cl)cc1: 8.9

## C16H13NO (±3 kJ/mol)

O=C(Cc1ccccc1)c1c[nH]c2ccccc12: 0.0
OCc1ccc2ccc(-c3ccccc3)nc2c1: 8.0
Cc1cc(C=O)cc2cc3ccncc3c(C)c12: 35.6
c1ccc([C@@H](c2ccncc2)c2ccco2)cc1: 104.5
CO/C=C/c1cccc(-c2ccc(C#N)cc2)c1: 122.2
C#CCC(=O)Nc1cccc(-c2ccccc2)c1: 136.0

## C12H26N4O3 (±1.2 kJ/mol)

NCN1CC[C@@H]2CCN[C@@](CO)(NO)[C@@H]2[C@@H]1CCO: 0.0
NCN1CC[C@@H]2CCN[C@@](CO)(NO)[C@H]2[C@H]1CCO: 8.7
NCN1CC[C@@H]2CCN[C@](CO)(NO)[C@@H]2[C@@H]1CCO: 13.3
NCN1CC[C@@H]2CCN[C@@](CO)(NO)[C@H]2[C@@H]1CCO: 17.5

## C11H16O (±2 kJ/mol)

CC[C@@H](O)Cc1ccc(C)cc1: 0.0
CCC[C@@H](O)c1ccc(C)cc1: 8.4
CCC[C@@H](O)Cc1ccccc1: 12.3
CC(C)C[C@@H](O)c1ccccc1: 13.0
CC[C@@H](O)CCc1ccccc1: 15.3

## C11H13BrO (±2 kJ/mol)

CC(=O)C[C@@H](Br)Cc1ccccc1: 0.0
CC(C)CC(=O)c1cccc(Br)c1: 7.4
Br[C@@H]1CCC[C@@H](c2ccccc2)O1: 15.4
Br[C@@H]1C[C@@H](Cc2ccccc2)CO1: 33.5
Br[C@@H]1CC[C@@H](Oc2ccccc2)C1: 35.3
C=C(C)C[C@@H](Br)Oc1ccccc1: 91.0
COc1ccc([C@@H]2CC[C@H]2Br)cc1: 120.2
Br[C@@H](CCc1ccccc1)[C@H]1CO1: 121.4
Br[C@@H](CC1CC1)Oc1ccccc1: 125.9
BrCOC1(Cc2ccccc2)CC1: 139.0

## C10H18S (±0.9 kJ/mol)

C1CC[C@@H]2CSCCC[C@H]2C1: 0.0
C1CC[C@@H]2CSCCC[C@@H]2C1: 15.6